Relaxed molecules: computed positions (Å); atoms in the order of the SMILES, hydrogens last

CP(C)[C@@H]1N[C@H]1CF

Bonds of each atom but hydrogen, with their lengths:
C1: P2 1.835, H9 1.091, H10 1.089, H11 1.089
P2: C1 1.835, C3 1.836, C4 1.819
C3: P2 1.836, H12 1.090, H13 1.091, H14 1.089
C4: P2 1.819, N5 1.479, C6 1.481, H15 1.086
N5: C4 1.479, C6 1.465, H16 1.016
C6: C4 1.481, N5 1.465, C7 1.494, H17 1.084
C7: C6 1.494, F8 1.389, H18 1.089, H19 1.091
F8: C7 1.389

Angles: C1–P2–C3 99°, C1–P2–C4 99°, C3–P2–C4 99°, P2–C4–N5 119°, P2–C4–C6 118°, N5–C4–C6 59°, C4–N5–C6 60°, C4–C6–N5 60°, C4–C6–C7 120°, N5–C6–C7 114°, C6–C7–F8 110°

C1: at (-0.120, -2.028, 0.922)
P2: at (-0.231, -0.260, 1.402)
C3: at (1.408, -0.064, 2.206)
C4: at (0.143, 0.491, -0.212)
N5: at (-0.168, 1.922, -0.421)
C6: at (-0.992, 0.900, -1.071)
C7: at (-0.846, 0.857, -2.557)
F8: at (-1.123, -0.424, -3.016)
H9: at (0.805, -2.243, 0.385)
H10: at (-0.160, -2.646, 1.818)
H11: at (-0.967, -2.287, 0.289)
H12: at (1.595, 0.991, 2.406)
H13: at (2.213, -0.456, 1.583)
H14: at (1.409, -0.594, 3.157)
H15: at (1.054, 0.178, -0.714)
H16: at (-0.663, 2.276, 0.392)
H17: at (-1.990, 0.734, -0.683)
H18: at (0.174, 1.113, -2.838)
H19: at (-1.542, 1.539, -3.047)

CC[C@@H](C#N)c1ccc(N)cc1

Bonds of each atom but hydrogen, with their lengths:
C1: C2 1.520, H13 1.089, H14 1.090, H15 1.089
C2: C1 1.520, C3 1.543, H16 1.092, H17 1.090
C3: C2 1.543, C4 1.467, C6 1.514, H18 1.092
C4: C3 1.467, N5 1.156
N5: C4 1.156
C6: C3 1.514, C7 1.394, C12 1.392
C7: C6 1.394, C8 1.387, H19 1.083
C8: C7 1.387, C9 1.397, H20 1.082
C9: C8 1.397, N10 1.395, C11 1.395
N10: C9 1.395, H21 1.007, H22 1.005
C11: C9 1.395, C12 1.388, H23 1.082
C12: C6 1.392, C11 1.388, H24 1.082

Angles: C1–C2–C3 113°, C2–C3–C4 110°, C2–C3–C6 112°, C4–C3–C6 112°, C3–C4–N5 178°, C3–C6–C7 119°, C3–C6–C12 123°, C7–C6–C12 118°, C6–C7–C8 121°, C7–C8–C9 120°, C8–C9–N10 121°, C8–C9–C11 119°, N10–C9–C11 121°, C9–C11–C12 121°, C6–C12–C11 121°

C3 [C@@H]: H18, C4, C6 clockwise seen from C2

C1: at (-0.887, 2.134, 1.586)
C2: at (-1.348, 2.140, 0.138)
C3: at (-0.279, 1.624, -0.848)
C4: at (0.898, 2.498, -0.803)
N5: at (1.816, 3.198, -0.736)
C6: at (0.086, 0.176, -0.596)
C7: at (-0.792, -0.821, -1.017)
C8: at (-0.534, -2.160, -0.765)
C9: at (0.623, -2.539, -0.080)
N10: at (0.860, -3.880, 0.224)
C11: at (1.504, -1.544, 0.343)
C12: at (1.238, -0.206, 0.085)
H13: at (-0.624, 1.128, 1.910)
H14: at (-0.015, 2.774, 1.720)
H15: at (-1.678, 2.502, 2.238)
H16: at (-2.225, 1.501, 0.020)
H17: at (-1.636, 3.148, -0.162)
H18: at (-0.685, 1.706, -1.858)
H19: at (-1.693, -0.550, -1.554)
H20: at (-1.230, -2.917, -1.102)
H21: at (1.830, -4.107, 0.368)
H22: at (0.422, -4.532, -0.403)
H23: at (2.405, -1.819, 0.876)
H24: at (1.944, 0.546, 0.412)

NCCC(=O)C(=O)CBr

Bonds of each atom but hydrogen, with their lengths:
N1: C2 1.461, H10 1.011, H11 1.010
C2: N1 1.461, C3 1.517, H12 1.095, H13 1.090
C3: C2 1.517, C4 1.499, H14 1.093, H15 1.093
C4: C3 1.499, O5 1.211, C6 1.536
O5: C4 1.211
C6: C4 1.536, O7 1.207, C8 1.504
O7: C6 1.207
C8: C6 1.504, Br9 1.943, H16 1.084, H17 1.082
Br9: C8 1.943

Angles: N1–C2–C3 110°, C2–C3–C4 113°, C3–C4–O5 125°, C3–C4–C6 117°, O5–C4–C6 118°, C4–C6–O7 120°, C4–C6–C8 116°, O7–C6–C8 123°, C6–C8–Br9 106°

N1: at (-1.994, 0.918, -1.270)
C2: at (-1.529, 1.517, -0.021)
C3: at (-0.066, 1.184, 0.201)
C4: at (0.169, -0.282, 0.410)
O5: at (-0.703, -1.119, 0.485)
C6: at (1.626, -0.724, 0.613)
O7: at (2.452, 0.057, 1.018)
C8: at (1.932, -2.167, 0.320)
Br9: at (1.881, -2.352, -1.614)
H10: at (-2.119, -0.077, -1.139)
H11: at (-2.896, 1.295, -1.524)
H12: at (-2.106, 1.204, 0.855)
H13: at (-1.625, 2.599, -0.108)
H14: at (0.345, 1.705, 1.069)
H15: at (0.535, 1.496, -0.657)
H16: at (1.171, -2.832, 0.712)
H17: at (2.930, -2.421, 0.652)

CC(=O)NC[C@@H](C#N)[C@H]1CO1

Bonds of each atom but hydrogen, with their lengths:
C1: C2 1.505, H12 1.088, H13 1.087, H14 1.088
C2: C1 1.505, O3 1.221, N4 1.360
O3: C2 1.221
N4: C2 1.360, C5 1.442, H15 1.003
C5: N4 1.442, C6 1.537, H16 1.089, H17 1.088
C6: C5 1.537, C7 1.465, C9 1.510, H18 1.091
C7: C6 1.465, N8 1.156
N8: C7 1.156
C9: C6 1.510, C10 1.460, O11 1.424, H19 1.086
C10: C9 1.460, O11 1.434, H20 1.082, H21 1.082
O11: C9 1.424, C10 1.434

Angles: C1–C2–O3 122°, C1–C2–N4 116°, O3–C2–N4 121°, C2–N4–C5 120°, N4–C5–C6 113°, C5–C6–C7 110°, C5–C6–C9 110°, C7–C6–C9 112°, C6–C7–N8 178°, C6–C9–C10 124°, C6–C9–O11 116°, C10–C9–O11 60°, C9–C10–O11 59°, C9–O11–C10 61°

C6 [C@@H]: H18, C7, C9 clockwise seen from C5

C1: at (-2.601, 2.439, -0.355)
C2: at (-1.256, 1.881, 0.025)
O3: at (-0.729, 2.116, 1.101)
N4: at (-0.640, 1.106, -0.908)
C5: at (0.621, 0.476, -0.603)
C6: at (0.472, -0.692, 0.385)
C7: at (-0.408, -1.713, -0.188)
N8: at (-1.107, -2.500, -0.665)
C9: at (1.833, -1.242, 0.737)
C10: at (2.135, -2.668, 0.813)
O11: at (2.534, -1.887, -0.322)
H12: at (-2.957, 2.080, -1.318)
H13: at (-3.317, 2.171, 0.418)
H14: at (-2.530, 3.524, -0.380)
H15: at (-1.146, 0.824, -1.727)
H16: at (1.279, 1.216, -0.151)
H17: at (1.072, 0.116, -1.525)
H18: at (0.001, -0.305, 1.290)
H19: at (2.439, -0.553, 1.317)
H20: at (1.351, -3.387, 0.613)
H21: at (2.949, -2.999, 1.444)

CC#CC/N=C(/CC(C)(C)C)OC

Bonds of each atom but hydrogen, with their lengths:
C1: C2 1.460, H14 1.089, H15 1.089, H16 1.088
C2: C1 1.460, C3 1.205
C3: C2 1.205, C4 1.466
C4: C3 1.466, N5 1.463, H17 1.093, H18 1.089
N5: C4 1.463, C6 1.269
C6: N5 1.269, C7 1.503, O12 1.365
C7: C6 1.503, C8 1.547, H19 1.091, H20 1.090
C8: C7 1.547, C9 1.527, C10 1.526, C11 1.527
C9: C8 1.527, H21 1.090, H22 1.092, H23 1.090
C10: C8 1.526, H24 1.092, H25 1.091, H26 1.091
C11: C8 1.527, H27 1.092, H28 1.090, H29 1.089
O12: C6 1.365, C13 1.421
C13: O12 1.421, H30 1.086, H31 1.087, H32 1.090

Angles: C1–C2–C3 180°, C2–C3–C4 178°, C3–C4–N5 111°, C4–N5–C6 117°, N5–C6–C7 120°, N5–C6–O12 120°, C7–C6–O12 120°, C6–C7–C8 114°, C7–C8–C9 107°, C7–C8–C10 111°, C7–C8–C11 111°, C9–C8–C10 109°, C9–C8–C11 109°, C10–C8–C11 109°, C6–O12–C13 119°

N5=C6 Z: C4 and O12 on the same side

C1: at (0.170, -0.809, 4.430)
C2: at (-0.143, 0.262, 3.489)
C3: at (-0.400, 1.147, 2.712)
C4: at (-0.681, 2.210, 1.743)
N5: at (-0.043, 1.929, 0.457)
C6: at (-0.655, 1.156, -0.342)
C7: at (0.001, 0.757, -1.634)
C8: at (0.934, -0.471, -1.519)
C9: at (1.509, -0.732, -2.909)
C10: at (0.173, -1.708, -1.049)
C11: at (2.077, -0.186, -0.548)
O12: at (-1.859, 0.617, 0.008)
C13: at (-2.742, 0.163, -1.008)
H14: at (-0.730, -1.159, 4.934)
H15: at (0.619, -1.656, 3.913)
H16: at (0.872, -0.467, 5.188)
H17: at (-1.763, 2.326, 1.640)
H18: at (-0.270, 3.148, 2.112)
H19: at (-0.740, 0.564, -2.411)
H20: at (0.599, 1.610, -1.954)
H21: at (2.181, -1.590, -2.889)
H22: at (0.716, -0.941, -3.630)
H23: at (2.072, 0.131, -3.265)
H24: at (-0.596, -1.999, -1.768)
H25: at (0.860, -2.549, -0.948)
H26: at (-0.301, -1.543, -0.080)
H27: at (2.772, -1.028, -0.545)
H28: at (1.712, -0.032, 0.467)
H29: at (2.623, 0.710, -0.841)
H30: at (-3.676, -0.063, -0.503)
H31: at (-2.372, -0.737, -1.493)
H32: at (-2.917, 0.937, -1.755)

N#C[C@@](O)(CS)C1CCC1

Bonds of each atom but hydrogen, with their lengths:
N1: C2 1.157
C2: N1 1.157, C3 1.487
C3: C2 1.487, O4 1.405, C5 1.533, C7 1.521
O4: C3 1.405, H11 0.966
C5: C3 1.533, S6 1.810, H12 1.090, H13 1.087
S6: C5 1.810, H14 1.339
C7: C3 1.521, C8 1.544, C10 1.543, H15 1.092
C8: C7 1.544, C9 1.546, H16 1.087, H17 1.088
C9: C8 1.546, C10 1.545, H18 1.088, H19 1.087
C10: C7 1.543, C9 1.545, H20 1.087, H21 1.086

Angles: N1–C2–C3 178°, C2–C3–O4 110°, C2–C3–C5 108°, C2–C3–C7 109°, O4–C3–C5 111°, O4–C3–C7 109°, C5–C3–C7 110°, C3–C5–S6 113°, C3–C7–C8 118°, C3–C7–C10 119°, C8–C7–C10 89°, C7–C8–C9 88°, C8–C9–C10 89°, C7–C10–C9 88°

N1: at (0.763, 1.510, -2.772)
C2: at (0.269, 0.913, -1.913)
C3: at (-0.367, 0.106, -0.838)
O4: at (-1.538, 0.741, -0.391)
C5: at (-0.675, -1.288, -1.396)
S6: at (-1.943, -1.275, -2.688)
C7: at (0.602, 0.002, 0.330)
C8: at (0.108, -0.663, 1.633)
C9: at (0.927, 0.392, 2.411)
C10: at (0.922, 1.274, 1.143)
H11: at (-2.203, 0.625, -1.082)
H12: at (-1.089, -1.887, -0.585)
H13: at (0.231, -1.765, -1.761)
H14: at (-1.221, -0.603, -3.594)
H15: at (1.521, -0.469, -0.024)
H16: at (0.344, -1.713, 1.789)
H17: at (-0.961, -0.502, 1.760)
H18: at (1.927, 0.028, 2.637)
H19: at (0.485, 0.805, 3.314)
H20: at (0.071, 1.951, 1.136)
H21: at (1.827, 1.818, 0.888)